**Computed bond strengths (gas phase, 298.15 K, machine-learned potential, ±0.5 kcal/mol)**

**CC(C)(CO)C[N+](=O)[O-]**

bond	radicals formed	bond dissociation enthalpy (kcal/mol)
C-C	[CH3] (methyl radical) + C[C](CO)C[N+](=O)[O-]	87.6
C-C	C[C](C)C[N+](=O)[O-] + [CH2]O	85.2
C-O	[CH2]C(C)(C)C[N+](=O)[O-] + [OH] (hydroxyl radical)	97.4
C-C	C[C](C)CO + [CH2][N+](=O)[O-]	90.7
C-H	[CH2]C(C)(CO)C[N+](=O)[O-] + [H] (hydrogen atom)	102.6
C-H	CC(C)([CH]O)C[N+](=O)[O-] + [H] (hydrogen atom)	97.5
O-H	CC(C)(C[O])C[N+](=O)[O-] + [H] (hydrogen atom)	106.6
C-H	CC(C)([CH][N+](=O)[O-])CO + [H] (hydrogen atom)	100.2
C-N	[CH2]C(C)(C)CO + O=[N+][O-]	64.1

**C#CC1CCCC1O**

bond	radicals formed	bond dissociation enthalpy (kcal/mol)
C-C	[C]#C + OC1[CH]CCC1	123.8
C-O	C#CC1[CH]CCC1 + [OH] (hydroxyl radical)	95.8
C-H	[C]#CC1CCCC1O + [H] (hydrogen atom)	132.8
C-H	C#C[C]1CCCC1O + [H] (hydrogen atom)	86.6
C-H	C#CC1[CH]CCC1O + [H] (hydrogen atom)	97.7
C-H	C#CC1C[CH]CC1O + [H] (hydrogen atom)	96.8
C-H	C#CC1CC[CH]C1O + [H] (hydrogen atom)	98.2
C-H	C#CC1CCC[C]1O + [H] (hydrogen atom)	94.9
O-H	C#CC1CCCC1[O] + [H] (hydrogen atom)	105.9

**CC1CCCC1C(=O)O**

bond	radicals formed	bond dissociation enthalpy (kcal/mol)
C-C	[CH3] (methyl radical) + O=C(O)C1[CH]CCC1	87.3
C-C	CC1[CH]CCC1 + O=[C]O	90.2
C-O	CC1CCCC1[C]=O + [OH] (hydroxyl radical)	109.1
C-H	[CH2]C1CCCC1C(=O)O + [H] (hydrogen atom)	101.9
C-H	C[C]1CCCC1C(=O)O + [H] (hydrogen atom)	94.8
C-H	CC1[CH]CCC1C(=O)O + [H] (hydrogen atom)	97.2
C-H	CC1C[CH]CC1C(=O)O + [H] (hydrogen atom)	97.4
C-H	CC1CC[CH]C1C(=O)O + [H] (hydrogen atom)	98.3
C-H	CC1CCC[C]1C(=O)O + [H] (hydrogen atom)	89.2
O-H	CC1CCCC1C([O])=O + [H] (hydrogen atom)	108.9

**CCOC(=O)CBr**

bond	radicals formed	bond dissociation enthalpy (kcal/mol)
C-C	[CH3] (methyl radical) + [CH2]OC(=O)CBr	90.8
C-O	[CH2]C (ethyl radical) + [O]C(=O)CBr	90.4
C-O	CC[O] + O=[C]CBr	98.1
C-C	CCO[C]=O + [CH2]Br	89.0
C-Br	[CH2]C(=O)OCC + [Br] (bromine atom)	63.0
C-H	[CH2]COC(=O)CBr + [H] (hydrogen atom)	103.0
C-H	C[CH]OC(=O)CBr + [H] (hydrogen atom)	98.1
C-H	CCOC(=O)[CH]Br + [H] (hydrogen atom)	93.3

**CC(=O)ON=CC(F)F**

bond	radicals formed	bond dissociation enthalpy (kcal/mol)
C-C	[CH3] (methyl radical) + O=[C]ON=CC(F)F	93.5
C-O	C[C]=O (acetyl radical) + [O]N=CC(F)F	72.6
N-O	CC([O])=O + [N]=CC(F)F	51.3
C-C	[CH]=NOC(C)=O + F[CH]F	97.2
C-F	CC(=O)ON=C[CH]F + [F] (fluorine atom)	104.9
C-H	[CH2]C(=O)ON=CC(F)F + [H] (hydrogen atom)	98.6
C-H	CC(=O)ON=[C]C(F)F + [H] (hydrogen atom)	107.0
C-H	CC(=O)ON=C[C](F)F + [H] (hydrogen atom)	91.6

**N#CCCCCCC#N**

bond	radicals formed	bond dissociation enthalpy (kcal/mol)
C-C	[C]#N + [CH2]CCCCC#N	121.3
C-C	[CH2]C#N + [CH2]CCCC#N	83.1
C-C	[CH2]CC#N + [CH2]CCC#N	90.9
C-H	N#C[CH]CCCCC#N + [H] (hydrogen atom)	93.4
C-H	N#CC[CH]CCCC#N + [H] (hydrogen atom)	100.7
C-H	N#CCC[CH]CCC#N + [H] (hydrogen atom)	98.9

**CCc1cscn1**

bond	radicals formed	bond dissociation enthalpy (kcal/mol)
C-C	[CH3] (methyl radical) + [CH2]c1cscn1	78.8
C-C	[CH2]C (ethyl radical) + [c]1cscn1	105.9
C-H	[CH2]Cc1cscn1 + [H] (hydrogen atom)	102.0
C-H	C[CH]c1cscn1 + [H] (hydrogen atom)	88.1
C-H	CCc1[c]scn1 + [H] (hydrogen atom)	118.6
C-H	CCc1cs[c]n1 + [H] (hydrogen atom)	111.2

**CC(C)C1CCN(C)C1**

bond	radicals formed	bond dissociation enthalpy (kcal/mol)
C-C	[CH3] (methyl radical) + C[CH]C1CCN(C)C1	88.5
C-C	C[CH]C (isopropyl radical) + CN1C[CH]CC1	85.6
C-N	CC(C)C1CC[N]C1 + [CH3] (methyl radical)	77.3
C-H	[CH2]C(C)C1CCN(C)C1 + [H] (hydrogen atom)	101.7
C-H	C[C](C)C1CCN(C)C1 + [H] (hydrogen atom)	97.3
C-H	CC(C)[C]1CCN(C)C1 + [H] (hydrogen atom)	96.5
C-H	CC(C)C1[CH]CN(C)C1 + [H] (hydrogen atom)	97.9
C-H	CC(C)C1C[CH]N(C)C1 + [H] (hydrogen atom)	90.6
C-H	[CH2]N1CCC(C(C)C)C1 + [H] (hydrogen atom)	92.1
C-H	CC(C)C1[CH]N(C)CC1 + [H] (hydrogen atom)	90.8